Geometry and vibrations of CP(C)CC(=O)Oc1nscc1NO, C7H11N2O3PS, calculated (isolated molecules, Å, at the energy minimum):

25
CP(C)CC(=O)Oc1nscc1NO C7H11N2O3PS
H -2.161 0.895 -4.162
C -1.389 0.257 -2.211
H 2.600 -1.392 3.426
H 0.444 -0.513 -2.199
N 0.009 0.399 -2.301
C -2.330 0.549 -3.157
H 3.075 0.304 3.383
O -1.398 -0.415 0.173
H 0.645 -2.390 1.659
H -0.357 -1.040 2.274
C 1.028 1.359 1.373
O -0.134 -2.010 -0.802
O 0.354 0.848 -3.609
N -3.346 -0.205 -1.021
H 0.590 1.538 0.392
C -2.043 -0.162 -1.016
C -0.404 -1.349 0.164
S -3.878 0.285 -2.496
H 0.845 1.654 -3.433
H 1.412 -0.130 3.824
P 1.826 -0.292 1.401
C 2.256 -0.387 3.183
H 1.797 2.112 1.543
C 0.305 -1.372 1.475
H 0.255 1.459 2.136

Frequencies (harmonic, cm-1): 30, 34, 40, 99, 118, 145, 150, 196, 208, 214, 232, 236, 247, 284, 300, 344, 354, 367, 501, 533, 558, 607, 630, 680, 695, 729, 764, 783, 791, 809, 827, 842, 856, 878, 901, 927, 957, 973, 981, 1072, 1115, 1178, 1199, 1203, 1281, 1320, 1335, 1385, 1416, 1457, 1466, 1469, 1470, 1476, 1484, 1489, 1617, 1798, 3026, 3028, 3066, 3116, 3116, 3128, 3130, 3140, 3269, 3480, 3827
Zero-point energy: 486.7 kJ/mol
Entropy at 298.15 K (vibrations below 60 cm^-1 counted as 60): 520.6 J/(mol K)
Rotational constants (GHz): 1.066, 0.300, 0.268